**Isomers, computed (gas phase, 298.15 K)**

C10H12N2O2 (±0.2 kcal/mol)

isomer                      relative enthalpy (kcal/mol)
CC(=O)/C(Cc1ccc(N)cc1)=N\O  3.9
CC(=O)/C(Cc1ccc(N)cc1)=N/O  0.0

C9H17NO2 (±0.5 kcal/mol)

isomer                          relative enthalpy (kcal/mol)
CC[C@@]1(NC(C)=O)CCCCO1         0.0
CO[C@@H]1NC[C@@H]2CCCC[C@H]2O1  18.9
CC(=O)N[C@@H]1CCCCCCO1          8.9

C17H27N3O2 (±0.3 kcal/mol)

isomer                                                  relative enthalpy (kcal/mol)
CC(=O)[C@@H]1CNC[C@H](C[C@@H]2CNc3oc(C(C)(C)C)nc32)C1   2.4
CC(=O)[C@@H]1CNC[C@@H](C[C@@H]2CNc3oc(C(C)(C)C)nc32)C1  3.4
CC(=O)[C@@H]1CNC[C@H](C[C@H]2CNc3oc(C(C)(C)C)nc32)C1    1.5
CC(=O)[C@@H]1CNC[C@@H](C[C@H]2CNc3oc(C(C)(C)C)nc32)C1   0.0